**Computed acidities (isolated molecules, 298.15 K, from a machine-learned potential, ±0.6 kcal/mol)**

**CC(=O)Oc1cccc2cc(Br)[nH]c12**

ion formed: atom, deprotonation enthalpy (kcal/mol)
CC(=O)Oc1cccc2cc(Br)[n-]c12: N, 331.7
[CH2-]C(=O)Oc1cccc2cc(Br)[nH]c12: C, 350.8

**CC(=O)Oc1cccc2cc(C#N)[nH]c12**

CC(=O)Oc1cccc2cc(C#N)[n-]c12: N, 327.2
[CH2-]C(=O)Oc1cccc2cc(C#N)[nH]c12: C, 345.6

**CC(=O)Oc1cccc2cc(C(C)=O)[nH]c12**

CC(=O)Oc1cccc2cc(C(C)=O)[n-]c12: N, 335.5
[CH2-]C(=O)Oc1cccc2cc(C(C)=O)[nH]c12: C, 351.0
[CH2-]C(=O)c1cc2cccc(OC(C)=O)c2[nH]1: C, 354.1

**CC(=O)Oc1cccc2cc(C(C)C)[nH]c12**

CC(=O)Oc1cccc2cc(C(C)C)[n-]c12: N, 341.8
[CH2-]C(=O)Oc1cccc2cc(C(C)C)[nH]c12: C, 355.0